Reaction enthalpies from bond strengths, calculated (isolated molecules, 298.15 K, bond dissociation enthalpies in kJ/mol, ±2 kJ/mol)

O=CCCCCC1CC1 + [H][H] → CCCC1CC1 + CC=O
Broken: C-C in O=CCCCCC1CC1 345.8, H-H in [H][H] 435.4
Formed: C-H in CCCC1CC1 424.1, C-H in CC=O 398.6
ΔH = 781.2 - 822.7 = -41.5 kJ/mol

O=[N+]([O-])CCCCBr + O → OCBr + CCC[N+](=O)[O-]
Broken: C-C in O=[N+]([O-])CCCCBr 379.3, O-H in O 496.4
Formed: C-O in OCBr 397.4, C-H in CCC[N+](=O)[O-] 427.2
ΔH = 875.7 - 824.6 = 51.1 kJ/mol